Proton affinities of N#Cc1cocc1CO, computed (gas phase, 298.15 K, ±2 kJ/mol)

| ion formed | atom | proton affinity (kJ/mol) |
| --- | --- | --- |
| [NH+]#Cc1cocc1CO | N | 823.2 |
| N#Cc1cocc1C[OH2+] | O | 778.1 |